Bond dissociation enthalpies (calculated, isolated molecules, 298.15 K, ±2 kJ/mol):

**CS(=O)C=CC=CC(C)(C)C**

| bond | radicals formed | bond dissociation enthalpy (kJ/mol) |
| --- | --- | --- |
| C-S | methyl radical, [CH3] + CC(C)(C)C=CC=C[S]=O | 206.3 |
| C-S | C[S]=O + [CH]=CC=CC(C)(C)C | 276.1 |
| C-C | C[C](C)C=CC=CS(C)=O + methyl radical, [CH3] | 282.5 |
| C-C | [CH]=CC=CS(C)=O + tert-butyl radical, C[C](C)C | 417.7 |
| C-H | CS(=O)C=C[C]=CC(C)(C)C + hydrogen atom, [H] | 421.2 |
| C-H | [CH2]S(=O)C=CC=CC(C)(C)C + hydrogen atom, [H] | 427.7 |
| C-H | [CH2]C(C)(C)C=CC=CS(C)=O + hydrogen atom, [H] | 427.9 |
| C-H | CS(=O)C=[C]C=CC(C)(C)C + hydrogen atom, [H] | 431.4 |
| C-H | CS(=O)[C]=CC=CC(C)(C)C + hydrogen atom, [H] | 455.7 |
| C-H | CS(=O)C=CC=[C]C(C)(C)C + hydrogen atom, [H] | 456.5 |
| C-C | [CH]=CS(C)=O + [CH]=CC(C)(C)C | 487.2 |

**C=Cc1cccc(C=CCOC(C)=O)c1**

| bond | radicals formed | bond dissociation enthalpy (kJ/mol) |
| --- | --- | --- |
| C-O | [CH2]C=Cc1cccc(C=C)c1 + CC([O])=O | 289.6 |
| C-H | C=Cc1cccc(C=C[CH]OC(C)=O)c1 + hydrogen atom, [H] | 330.6 |
| C-C | C=Cc1cccc(C=CCO[C]=O)c1 + methyl radical, [CH3] | 393.6 |
| C-H | [CH2]C(=O)OCC=Cc1cccc(C=C)c1 + hydrogen atom, [H] | 412.2 |
| C-C | [CH]=Cc1cccc(C=C)c1 + [CH2]OC(C)=O | 419.2 |
| C-O | C=Cc1cccc(C=CC[O])c1 + acetyl radical, C[C]=O | 419.5 |
| C-H | C=[C]c1cccc(C=CCOC(C)=O)c1 + hydrogen atom, [H] | 431.4 |
| C-H | C=Cc1cccc([C]=CCOC(C)=O)c1 + hydrogen atom, [H] | 434.6 |
| C-H | C=Cc1cccc(C=[C]COC(C)=O)c1 + hydrogen atom, [H] | 460.9 |
| C-H | [CH]=Cc1cccc(C=CCOC(C)=O)c1 + hydrogen atom, [H] | 464.2 |
| C-H | C=Cc1[c]c(C=CCOC(C)=O)ccc1 + hydrogen atom, [H] | 467.9 |
| C-H | C=Cc1[c]ccc(C=CCOC(C)=O)c1 + hydrogen atom, [H] | 470.7 |
| C-H | C=Cc1c[c]cc(C=CCOC(C)=O)c1 + hydrogen atom, [H] | 471.1 |
| C-H | C=Cc1cc[c]c(C=CCOC(C)=O)c1 + hydrogen atom, [H] | 471.6 |
| C-C | vinyl radical, [CH]=C + CC(=O)OCC=Cc1c[c]ccc1 | 484.5 |
| C-C | C=Cc1c[c]ccc1 + [CH]=CCOC(C)=O | 489.5 |

**COc1ncc(C(F)(F)F)cn1**

| bond | radicals formed | bond dissociation enthalpy (kJ/mol) |
| --- | --- | --- |
| C-O | methyl radical, [CH3] + [O]c1ncc(C(F)(F)F)cn1 | 349.3 |
| C-H | [CH2]Oc1ncc(C(F)(F)F)cn1 + hydrogen atom, [H] | 415.3 |
| C-H | COc1n[c]c(C(F)(F)F)cn1 + hydrogen atom, [H] | 448.4 |
| C-O | methoxy radical, C[O] + FC(F)(F)c1cn[c]nc1 | 456.3 |
| C-C | COc1nc[c]cn1 + F[C](F)F | 468.1 |
| C-F | COc1ncc([C](F)F)cn1 + fluorine atom, [F] | 503.4 |

**CC(C)C1CCN(O)CC1**

| bond | radicals formed | bond dissociation enthalpy (kJ/mol) |
| --- | --- | --- |
| N-O | CC(C)C1CC[N]CC1 + hydroxyl radical, [OH] | 265.9 |
| O-H | CC(C)C1CCN([O])CC1 + hydrogen atom, [H] | 313.3 |
| C-C | isopropyl radical, C[CH]C + ON1CC[CH]CC1 | 360.7 |
| C-C | methyl radical, [CH3] + C[CH]C1CCN(O)CC1 | 365.7 |
| C-H | CC(C)C1C[CH]N(O)CC1 + hydrogen atom, [H] | 398.0 |
| C-H | C[C](C)C1CCN(O)CC1 + hydrogen atom, [H] | 404.9 |
| C-H | CC(C)[C]1CCN(O)CC1 + hydrogen atom, [H] | 407.9 |
| C-H | CC(C)C1[CH]CN(O)CC1 + hydrogen atom, [H] | 418.2 |
| C-H | [CH2]C(C)C1CCN(O)CC1 + hydrogen atom, [H] | 424.5 |

**COC1CN(CN)CCO1**

| bond | radicals formed | bond dissociation enthalpy (kJ/mol) |
| --- | --- | --- |
| C-N | COC1C[N]CCO1 + [CH2]N | 320.3 |
| C-N | [CH2]N1CCOC(OC)C1 + amino radical, [NH2] | 339.1 |
| C-O | methyl radical, [CH3] + NCN1CCOC([O])C1 | 343.9 |
| C-O | methoxy radical, C[O] + NCN1C[CH]OCC1 | 377.4 |
| C-H | COC1CN([CH]N)CCO1 + hydrogen atom, [H] | 386.5 |
| C-H | COC1CN(CN)[CH]CO1 + hydrogen atom, [H] | 391.8 |
| C-H | COC1[CH]N(CN)CCO1 + hydrogen atom, [H] | 394.2 |
| C-H | CO[C]1CN(CN)CCO1 + hydrogen atom, [H] | 399.9 |
| C-H | COC1CN(CN)C[CH]O1 + hydrogen atom, [H] | 412.5 |
| C-H | [CH2]OC1CN(CN)CCO1 + hydrogen atom, [H] | 422.7 |
| N-H | COC1CN(C[NH])CCO1 + hydrogen atom, [H] | 424.4 |

**C=CC(=O)OCc1ccc(OC)cc1**

| bond | radicals formed | bond dissociation enthalpy (kJ/mol) |
| --- | --- | --- |
| C-O | C=CC(=O)OCc1ccc([O])cc1 + methyl radical, [CH3] | 273.4 |
| C-O | C=CC([O])=O + [CH2]c1ccc(OC)cc1 | 322.5 |
| C-H | C=CC(=O)O[CH]c1ccc(OC)cc1 + hydrogen atom, [H] | 360.9 |
| C-H | [CH2]Oc1ccc(COC(=O)C=C)cc1 + hydrogen atom, [H] | 409.0 |
| C-O | C=C[C]=O + COc1ccc(C[O])cc1 | 419.0 |
| C-O | C=CC(=O)OCc1cc[c]cc1 + methoxy radical, C[O] | 427.5 |
| C-C | [CH2]OC(=O)C=C + COc1cc[c]cc1 | 430.1 |
| C-C | vinyl radical, [CH]=C + COc1ccc(CO[C]=O)cc1 | 436.1 |
| C-H | [CH]=CC(=O)OCc1ccc(OC)cc1 + hydrogen atom, [H] | 469.6 |
| C-H | C=[C]C(=O)OCc1ccc(OC)cc1 + hydrogen atom, [H] | 469.7 |
| C-H | C=CC(=O)OCc1c[c]c(OC)cc1 + hydrogen atom, [H] | 471.0 |
| C-H | C=CC(=O)OCc1[c]cc(OC)cc1 + hydrogen atom, [H] | 471.3 |

**CC(=O)OCCCC(F)(F)F**

| bond | radicals formed | bond dissociation enthalpy (kJ/mol) |
| --- | --- | --- |
| C-O | CC([O])=O + [CH2]CCC(F)(F)F | 373.6 |
| C-C | [CH2]OC(C)=O + [CH2]CC(F)(F)F | 377.7 |
| C-C | [CH2]COC(C)=O + [CH2]C(F)(F)F | 393.5 |
| C-C | methyl radical, [CH3] + O=[C]OCCCC(F)(F)F | 396.1 |
| C-H | CC(=O)O[CH]CCC(F)(F)F + hydrogen atom, [H] | 411.4 |
| C-H | [CH2]C(=O)OCCCC(F)(F)F + hydrogen atom, [H] | 412.1 |
| C-O | acetyl radical, C[C]=O + [O]CCCC(F)(F)F | 418.7 |
| C-H | CC(=O)OC[CH]CC(F)(F)F + hydrogen atom, [H] | 423.1 |
| C-C | [CH2]CCOC(C)=O + F[C](F)F | 426.0 |
| C-H | CC(=O)OCC[CH]C(F)(F)F + hydrogen atom, [H] | 428.4 |
| C-F | CC(=O)OCCC[C](F)F + fluorine atom, [F] | 535.2 |